# Tautomers, calculated (gas phase, 298.15 K, from a machine-learned potential, ±0.02 eV)

tautomer A,tautomer B,ΔH (A to B) (eV),ΔG (A to B) (eV),B at equilibrium (%)
CC(=O)NCCCCCl,CC(O)=NCCCCCl,0.644,0.614,<1
CC(=O)NCCCCCl,C=C(O)NCCCCCl,1.107,1.137,<1
CC(=O)NCCCCF,C=C(O)NCCCCF,1.106,1.122,<1
CC(=O)NCCCCF,CC(O)=NCCCCF,0.613,0.609,<1
CC(=O)NCCCCN(C)C,CC(O)=NCCCCN(C)C,0.636,0.647,<1
CC(=O)NCCCCN(C)C,C=C(O)NCCCCN(C)C,1.167,1.207,<1
CC(=O)NCCCCNC(C)=O,C=C(O)NCCCCNC(=C)O,2.314,2.404,<1
CC(=O)NCCCCNC(C)=O,CC(O)=NCCCCN=C(C)O,1.305,1.276,<1
CC(=O)NCCCCNC(C)=O,C=C(O)NCCCCN=C(C)O,1.720,1.801,<1
CC(=O)NCCCCNC(C)=O,CC(=O)NCCCCN=C(C)O,0.632,0.642,<1
CC(=O)NCCCC[N+](=O)[O-],C=C(O)NCCCC[N+](=O)[O-],1.100,1.181,<1
CC(=O)NCCCC[N+](=O)[O-],C=C(O)NCCCC=[N+]([O-])O,1.631,1.673,<1
CC(=O)NCCCC[N+](=O)[O-],CC(O)=NCCCC=[N+]([O-])O,1.089,1.071,<1
CC(=O)NCCCC[N+](=O)[O-],CC(=O)NCCCC=[N+]([O-])O,0.470,0.465,<1
CC(=O)OCCCCBr,C=C(O)OCCCCBr,1.172,1.153,<1